Bond strengths (computed, gas phase, 298.15 K, some bonds left out, ±0.03 eV)

**CCOc1cccc(Nc2ccnnn2)c1**

bond	radicals formed	bond dissociation enthalpy (eV)
C-H	CCOc1[c]ccc(Nc2ccnnn2)c1 + [H]	4.918
C-H	CCOc1c[c]cc(Nc2ccnnn2)c1 + [H]	4.890
C-H	CCOc1cc[c]c(Nc2ccnnn2)c1 + [H]	4.875
C-H	CCOc1[c]c(Nc2ccnnn2)ccc1 + [H]	4.834
C-H	CCOc1cccc(Nc2[c]cnnn2)c1 + [H]	4.749
C-H	CCOc1cccc(Nc2c[c]nnn2)c1 + [H]	4.689
C-H	[CH2]COc1cccc(Nc2ccnnn2)c1 + [H]	4.461
C-O	CC[O] + [c]1cccc(Nc2ccnnn2)c1	4.454
C-N	CCOc1c[c]ccc1 + [NH]c1ccnnn1	4.257
C-H	C[CH]Oc1cccc(Nc2ccnnn2)c1 + [H]	4.179
C-N	CCOc1cccc([NH])c1 + [c]1ccnnn1	3.966
N-H	CCOc1cccc([N]c2ccnnn2)c1 + [H]	3.924
C-C	[CH3] + [CH2]Oc1cccc(Nc2ccnnn2)c1	3.870
C-O	[CH2]C + [O]c1cccc(Nc2ccnnn2)c1	2.979

**CCOc1cccc(OC(=O)c2cccnc2N)c1**

bond	radicals formed	bond dissociation enthalpy (eV)
C-H	CCOc1cc[c]c(OC(=O)c2cccnc2N)c1 + [H]	4.995
C-H	CCOc1cccc(OC(=O)c2c[c]cnc2N)c1 + [H]	4.983
C-H	CCOc1[c]ccc(OC(=O)c2cccnc2N)c1 + [H]	4.920
C-H	CCOc1[c]c(OC(=O)c2cccnc2N)ccc1 + [H]	4.905
C-H	CCOc1c[c]cc(OC(=O)c2cccnc2N)c1 + [H]	4.899
C-H	CCOc1cccc(OC(=O)c2[c]ccnc2N)c1 + [H]	4.896
C-N	CCOc1cccc(OC(=O)c2[c]nccc2)c1 + [NH2]	4.772
C-C	CCOc1cccc(O[C]=O)c1 + Nc1[c]cccn1	4.765
C-H	CCOc1cccc(OC(=O)c2cc[c]nc2N)c1 + [H]	4.632
N-H	CCOc1cccc(OC(=O)c2cccnc2[NH])c1 + [H]	4.527
C-H	[CH2]COc1cccc(OC(=O)c2cccnc2N)c1 + [H]	4.470
C-O	CC[O] + Nc1ncccc1C(=O)Oc1c[c]ccc1	4.446
C-O	CCOc1c[c]ccc1 + Nc1ncccc1C([O])=O	4.418
C-H	C[CH]Oc1cccc(OC(=O)c2cccnc2N)c1 + [H]	4.173
C-C	[CH3] + [CH2]Oc1cccc(OC(=O)c2cccnc2N)c1	3.872
C-O	CCOc1cccc([O])c1 + Nc1ncccc1[C]=O	3.253
C-O	[CH2]C + Nc1ncccc1C(=O)Oc1cccc([O])c1	2.942

**CCOc1cccc(OCC)n1**

bond	radicals formed	bond dissociation enthalpy (eV)
C-H	CCOc1[c]ccc(OCC)n1 + [H]	5.036
C-H	CCOc1c[c]cc(OCC)n1 + [H]	4.879
C-O	CC[O] + CCOc1ccc[c]n1	4.524
C-H	[CH2]COc1cccc(OCC)n1 + [H]	4.454
C-H	C[CH]Oc1cccc(OCC)n1 + [H]	4.198
C-C	[CH3] + [CH2]Oc1cccc(OCC)n1	3.863
C-O	[CH2]C + CCOc1cccc([O])n1	3.039

**CCOc1cccc2c(C(=O)Oc3nccnc3N)cccc12**

bond	radicals formed	bond dissociation enthalpy (eV)
C-H	CCOc1cccc2c(C(=O)Oc3nccnc3N)cc[c]c12 + [H]	4.925
C-H	CCOc1cccc2c(C(=O)Oc3nccnc3N)c[c]cc12 + [H]	4.914
C-H	CCOc1cccc2c(C(=O)Oc3nccnc3N)[c]ccc12 + [H]	4.901
C-H	CCOc1[c]ccc2c(C(=O)Oc3nccnc3N)cccc12 + [H]	4.895
C-H	CCOc1cc[c]c2c(C(=O)Oc3nccnc3N)cccc12 + [H]	4.888
C-H	CCOc1c[c]cc2c(C(=O)Oc3nccnc3N)cccc12 + [H]	4.870
C-H	CCOc1cccc2c(C(=O)Oc3n[c]cnc3N)cccc12 + [H]	4.772
C-H	CCOc1cccc2c(C(=O)Oc3nc[c]nc3N)cccc12 + [H]	4.726
C-N	CCOc1cccc2c(C(=O)Oc3[c]nccn3)cccc12 + [NH2]	4.639
C-C	CCOc1cccc2[c]cccc12 + Nc1nccnc1O[C]=O	4.516
C-O	CC[O] + Nc1nccnc1OC(=O)c1cccc2[c]cccc12	4.474
N-H	CCOc1cccc2c(C(=O)Oc3nccnc3[NH])cccc12 + [H]	4.198
C-H	C[CH]Oc1cccc2c(C(=O)Oc3nccnc3N)cccc12 + [H]	4.187
C-O	CCOc1cccc2c(C([O])=O)cccc12 + Nc1[c]nccn1	4.163
C-C	[CH3] + [CH2]Oc1cccc2c(C(=O)Oc3nccnc3N)cccc12	3.877
C-O	CCOc1cccc2c([C]=O)cccc12 + Nc1nccnc1[O]	2.883
C-O	[CH2]C + Nc1nccnc1OC(=O)c1cccc2c([O])cccc12	2.697

**CCOc1cccc2cccnc12**

bond	radicals formed	bond dissociation enthalpy (eV)
C-H	CCOc1cc[c]c2cccnc12 + [H]	4.929
C-H	CCOc1cccc2c[c]cnc12 + [H]	4.908
C-H	CCOc1[c]ccc2cccnc12 + [H]	4.887
C-H	CCOc1c[c]cc2cccnc12 + [H]	4.880
C-H	CCOc1cccc2[c]ccnc12 + [H]	4.872
C-H	CCOc1cccc2cc[c]nc12 + [H]	4.588
C-H	[CH2]COc1cccc2cccnc12 + [H]	4.456
C-O	CC[O] + [c]1cccc2cccnc12	4.424
C-H	C[CH]Oc1cccc2cccnc12 + [H]	4.171
C-C	[CH3] + [CH2]Oc1cccc2cccnc12	3.860
C-O	[CH2]C + [O]c1cccc2cccnc12	2.799

**CCOc1ccccc1C#Cn1ncc(P(C)C)n1**

bond	radicals formed	bond dissociation enthalpy (eV)
C-C	CCOc1[c]cccc1 + [C]#Cn1ncc(P(C)C)n1	5.810
C-H	CCOc1ccccc1C#Cn1n[c]c(P(C)C)n1 + [H]	5.184
C-H	CCOc1ccc[c]c1C#Cn1ncc(P(C)C)n1 + [H]	4.941
C-H	CCOc1cc[c]cc1C#Cn1ncc(P(C)C)n1 + [H]	4.936
C-H	CCOc1[c]cccc1C#Cn1ncc(P(C)C)n1 + [H]	4.892
C-H	CCOc1c[c]ccc1C#Cn1ncc(P(C)C)n1 + [H]	4.885
C-N	[C]#Cc1ccccc1OCC + CP(C)C1=N[N]N=C1	4.800
C-O	CC[O] + CP(C)c1cnn(C#Cc2[c]cccc2)n1	4.477
C-H	[CH2]COc1ccccc1C#Cn1ncc(P(C)C)n1 + [H]	4.461
C-H	[CH2]P(C)c1cnn(C#Cc2ccccc2OCC)n1 + [H]	4.290
C-H	C[CH]Oc1ccccc1C#Cn1ncc(P(C)C)n1 + [H]	4.185
C-P	CCOc1ccccc1C#Cn1n[c]cn1 + C[P]C	4.056
C-C	[CH3] + [CH2]Oc1ccccc1C#Cn1ncc(P(C)C)n1	3.891
C-P	CCOc1ccccc1C#Cn1ncc([P]C)n1 + [CH3]	3.063
C-O	[CH2]C + CP(C)c1cnn(C#Cc2ccccc2[O])n1	2.886

**CCOc1ccccc1C(C)=O**

bond	radicals formed	bond dissociation enthalpy (eV)
C-H	CCOc1ccc[c]c1C(C)=O + [H]	4.962
C-H	CCOc1cc[c]cc1C(C)=O + [H]	4.931
C-H	CCOc1c[c]ccc1C(C)=O + [H]	4.878
C-H	CCOc1[c]cccc1C(C)=O + [H]	4.860
C-H	[CH2]COc1ccccc1C(C)=O + [H]	4.465
C-O	CC[O] + CC(=O)c1[c]cccc1	4.301
C-H	C[CH]Oc1ccccc1C(C)=O + [H]	4.180
C-H	[CH2]C(=O)c1ccccc1OCC + [H]	4.159
C-C	CCOc1[c]cccc1 + C[C]=O	4.149
C-C	[CH3] + [CH2]Oc1ccccc1C(C)=O	3.872
C-C	CCOc1ccccc1[C]=O + [CH3]	3.647
C-O	[CH2]C + CC(=O)c1ccccc1[O]	2.894

**CCOc1ccccc1C(C)C**

bond	radicals formed	bond dissociation enthalpy (eV)
C-H	CCOc1cc[c]cc1C(C)C + [H]	4.885
C-H	CCOc1c[c]ccc1C(C)C + [H]	4.881
C-H	CCOc1[c]cccc1C(C)C + [H]	4.854
C-H	CCOc1ccc[c]c1C(C)C + [H]	4.808
C-H	[CH2]COc1ccccc1C(C)C + [H]	4.458
C-H	[CH2]C(C)c1ccccc1OCC + [H]	4.369
C-O	CC[O] + CC(C)c1[c]cccc1	4.357
C-C	CCOc1[c]cccc1 + C[CH]C	4.323
C-H	C[CH]Oc1ccccc1C(C)C + [H]	4.159
C-H	CCOc1ccccc1[C](C)C + [H]	3.861
C-C	[CH3] + [CH2]Oc1ccccc1C(C)C	3.842
C-C	C[CH]c1ccccc1OCC + [CH3]	3.267
C-O	[CH2]C + CC(C)c1ccccc1[O]	2.798